## Isomers (computed, gas phase, 298.15 K)

### C15H27NO2S (±3 kJ/mol)

isomer                                     enthalpy above the lowest of these (kJ/mol)
C1C[C@@H]2CC(CO[C@@H]3CCSCOC3)C[C@H]2CCN1  101
OCCN(C1CCCCC1)[C@@H]1CC[C@H]2CCO[C@@H]2S1  58
COC(=O)[C@@]1([C@H](C)C2CCCCC2)CCCNSC1     0

### C18H16N2S (±1.3 kJ/mol)

isomer                              enthalpy above the lowest of these (kJ/mol)
Cc1ccc(C)c(/C=N\c2cccc3cccnc23)c1S  6
Cc1ccc(C)c(/C=N/c2cccc3cccnc23)c1S  0

### C13H15N (±1 kJ/mol)

isomer                             enthalpy above the lowest of these (kJ/mol)
C[C@@H]1CC[C@@H](c2ccc(C#N)cc2)C1  0
C[C@@H]1CC[C@H](c2ccc(C#N)cc2)C1   0

### C17H29NO (±3 kJ/mol)

isomer                                                       enthalpy above the lowest of these (kJ/mol)
C1CC[C@@H]2CCO[C@@H]2[C@@H](CN[C@@H]2C[C@@H]3CC[C@@H]32)CC1  244
CC(C)[C@@H](c1ccco1)[C@@H]1CCCCC[C@H]1N(C)C                  129
OC[C@@]12CCCC[C@H]1N(/C=C/C1CCCCC1)CC2                       61
CC[C@@H]1CCCC[C@H]1OCc1ccc(C(C)(C)C)[nH]1                    14
O=C(CC[C@@H]1CCCN1)[C@]12CCCC[C@@H]1CCCC2                    0

### C12H14O (±2 kJ/mol)

isomer                          enthalpy above the lowest of these (kJ/mol)
C=CC/C=C/[C@@H]1C[C@H]1c1ccco1  105
CO/C=C/[C@@H]1C[C@@H]1c1ccccc1  28
C/C=C/[C@@H]1C[C@H]1Oc1ccccc1   17
O[C@@H]1C[C@H]1/C=C\Cc1ccccc1   0

### C6H13N3O2 (±2 kJ/mol)

isomer                    enthalpy above the lowest of these (kJ/mol)
CN(C)[C@@H](N)C(=O)NCC=O  75
CC(=O)CNC(=O)[C@@H](N)CN  0